Conformers, computed (isolated molecules, atoms numbered as in the SMILES, hydrogens last, ±0.1 kcal/mol)

**C1CC[C@@]23CCC[C@@H]2CCC[C@H]3C1**

conformer	shape	energy above the lowest (kcal/mol)
1	C5 on C4 equatorial; C8 on C4 axial; C11 on C12 equatorial; C3 on C4 equatorial; C5 on C4 axial; C7 on C8 equatorial; C13 on C12 axial	0.00
2	differs in other angles	2.47
3	differs in other angles	3.85
4	differs in other angles	6.20

**C1CC[C@@]23CCC[C@H]2CCC[C@@H]3C1**

conformer	shape	energy above the lowest (kcal/mol)
1	differs in other angles	0.00
2	differs in other angles	2.76

**CN(C)C1COOC1**

conformer	shape	energy above the lowest (kcal/mol)
1	C1-N2-C4-C5 -171°	0.00
2	C1-N2-C4-C5 -45°	0.27